Bond strengths, computed (isolated molecules, 298.15 K, some bonds left out, ±0.5 kcal/mol)

CCc1cc2c(n1C(C)(C)C)OCC2

bond: radicals formed; bond dissociation enthalpy (kcal/mol)
- C-H: CCc1[c]c2c(n1C(C)(C)C)OCC2 + [H]; 117.1
- C-H: [CH2]Cc1cc2c(n1C(C)(C)C)OCC2 + [H]; 100.8
- C-H: [CH2]C(C)(C)n1c(CC)cc2c1OCC2 + [H]; 100.7
- C-C: [CH2]C + CC(C)(C)n1[c]cc2c1OCC2; 100.4
- C-H: CCc1cc2c(n1C(C)(C)C)O[CH]C2 + [H]; 95.0
- C-H: CCc1cc2c(n1C(C)(C)C)OC[CH]2 + [H]; 85.7
- C-H: C[CH]c1cc2c(n1C(C)(C)C)OCC2 + [H]; 81.8
- C-C: CCc1cc2c(n1[C](C)C)OCC2 + [CH3]; 80.9
- C-C: [CH3] + [CH2]c1cc2c(n1C(C)(C)C)OCC2; 70.5
- C-N: CCC1=CC2=C([N]1)OCC2 + C[C](C)C; 54.8

C[Si](C)(C)C(O)C=CC(N)=O

- N-H: C[Si](C)(C)C(O)C=CC([NH])=O + [H]; 111.3
- C-H: C[Si](C)(C)C(O)C=[C]C(N)=O + [H]; 108.2
- C-H: C[Si](C)(C)C(O)[C]=CC(N)=O + [H]; 105.0
- C-C: [CH]=CC(O)[Si](C)(C)C + N[C]=O; 101.3
- C-H: [CH2][Si](C)(C)C(O)C=CC(N)=O + [H]; 100.7
- C-N: C[Si](C)(C)C(O)C=C[C]=O + [NH2]; 99.1
- C-C: C[Si](C)(C)[CH]O + [CH]=CC(N)=O; 95.5
- O-H: C[Si](C)(C)C([O])C=CC(N)=O + [H]; 93.6
- C-Si: [CH3] + C[Si](C)C(O)C=CC(N)=O; 92.2
- C-O: C[Si](C)(C)[CH]C=CC(N)=O + [OH]; 76.1
- C-H: C[Si](C)(C)[C](O)C=CC(N)=O + [H]; 68.4
- C-Si: C[Si](C)C + NC(=O)C=C[CH]O; 58.8

CC(O)=Cc1ccc(C#N)cc1

- C-C: CC(O)=Cc1cc[c]cc1 + [C]#N; 134.2
- C-C: [CH]=C(C)O + N#Cc1cc[c]cc1; 118.9
- C-H: CC(O)=Cc1c[c]c(C#N)cc1 + [H]; 114.2
- C-H: CC(O)=Cc1[c]cc(C#N)cc1 + [H]; 113.4
- C-O: C[C]=Cc1ccc(C#N)cc1 + [OH]; 108.8
- C-H: CC(O)=[C]c1ccc(C#N)cc1 + [H]; 105.9
- C-C: [CH3] + N#Cc1ccc(C=[C]O)cc1; 103.0
- C-H: [CH2]C(O)=Cc1ccc(C#N)cc1 + [H]; 88.1
- O-H: CC([O])=Cc1ccc(C#N)cc1 + [H]; 77.1

FC(F)(F)n1cccc1

- C-F: [F] + F[C](F)n1cccc1; 124.2
- C-H: FC(F)(F)n1[c]ccc1 + [H]; 121.2
- C-H: FC(F)(F)n1c[c]cc1 + [H]; 119.8
- C-N: F[C](F)F + C1=C[N]C=C1; 88.6

O=[N+]([O-])OC1CCCC1C1CC1

- C-H: O=[N+]([O-])OC1CCCC1C1[CH]C1 + [H]; 109.0
- C-H: O=[N+]([O-])OC1CCCC1[C]1CC1 + [H]; 106.5
- C-H: O=[N+]([O-])OC1CC[CH]C1C1CC1 + [H]; 98.2
- C-H: O=[N+]([O-])OC1C[CH]CC1C1CC1 + [H]; 97.2
- C-H: O=[N+]([O-])OC1[CH]CCC1C1CC1 + [H]; 97.1
- C-C: O=[N+]([O-])OC1[CH]CCC1 + [CH]1CC1; 95.8
- C-H: O=[N+]([O-])OC1CCC[C]1C1CC1 + [H]; 92.7
- C-O: [O][N+](=O)[O-] + [CH]1CCCC1C1CC1; 83.0
- N-O: O=[N+][O-] + [O]C1CCCC1C1CC1; 41.2

NCN1CCC(Cl)C1

- N-H: [NH]CN1CCC(Cl)C1 + [H]; 100.8
- C-H: NCN1C[CH]C(Cl)C1 + [H]; 97.7
- C-H: NCN1CC[C](Cl)C1 + [H]; 95.7
- C-H: N[CH]N1CCC(Cl)C1 + [H]; 92.7
- C-H: NCN1[CH]CC(Cl)C1 + [H]; 90.5
- C-H: NCN1[CH]C(Cl)CC1 + [H]; 87.2
- C-Cl: NCN1C[CH]CC1 + [Cl]; 82.7
- C-N: [NH2] + [CH2]N1CCC(Cl)C1; 80.7
- C-N: [CH2]N + ClC1CC[N]C1; 73.2

COc1ccc(BCB(O)O)cc1

- B-O: COc1ccc(BC[B]O)cc1 + [OH]; 149.3
- C-B: COc1cc[c]cc1 + [BH]CB(O)O; 121.8
- O-H: COc1ccc(BCB([O])O)cc1 + [H]; 114.2
- C-H: COc1[c]cc(BCB(O)O)cc1 + [H]; 112.3
- C-H: COc1c[c]c(BCB(O)O)cc1 + [H]; 110.5
- B-H: COc1ccc([B]CB(O)O)cc1 + [H]; 104.5
- C-O: C[O] + OB(O)CBc1cc[c]cc1; 103.1
- C-B: [BH]c1ccc(OC)cc1 + [CH2]B(O)O; 103.0
- C-B: [CH2]Bc1ccc(OC)cc1 + O[B]O; 99.8
- C-H: [CH2]Oc1ccc(BCB(O)O)cc1 + [H]; 98.2
- C-H: COc1ccc(B[CH]B(O)O)cc1 + [H]; 93.7
- C-O: [CH3] + [O]c1ccc(BCB(O)O)cc1; 66.7

C=CS(=O)(=O)CCCCl

- C-H: C=[C]S(=O)(=O)CCCCl + [H]; 111.4
- C-H: [CH]=CS(=O)(=O)CCCCl + [H]; 111.1
- C-H: C=CS(=O)(=O)[CH]CCCl + [H]; 100.4
- C-H: C=CS(=O)(=O)CC[CH]Cl + [H]; 97.8
- C-H: C=CS(=O)(=O)C[CH]CCl + [H]; 97.7
- C-C: [CH2]S(=O)(=O)C=C + [CH2]CCl; 92.3
- C-C: [CH2]CS(=O)(=O)C=C + [CH2]Cl; 88.0
- C-Cl: [CH2]CCS(=O)(=O)C=C + [Cl]; 85.0
- C-S: [CH]=C + O=[S](=O)CCCCl; 79.7
- C-S: C=C[S](=O)=O + [CH2]CCCl; 72.2